# Calculated conformers (gas phase, atoms numbered as in the SMILES, hydrogens last, ±0.4 kJ/mol)

## C#CCC(=C)/C=C\C=C

conformer: shape, ΔE (kJ/mol)
- 1: C2-C3-C4-C5 0°; C3-C4-C6-C7 136°; C6-C7-C8-C9 176°, 0.0
- 2: C2-C3-C4-C5 119°; C3-C4-C6-C7 -136°; C6-C7-C8-C9 -175°, 1.8
- 3: C2-C3-C4-C5 121°; C3-C4-C6-C7 137°; C6-C7-C8-C9 175°, 2.6
- 4: C2-C3-C4-C5 -108°; C3-C4-C6-C7 1°; C6-C7-C8-C9 176°, 2.7

## C[C@@](CNN)(OCCC(=O)O)[C@@H]1CNC[C@@H]2CCCS[C@@H]21

- 1: C1-C2-C3-N4 169°; C2-C3-N4-N5 95°; C3-N4-N5-H28 140°; C1-C2-O6-C7 -58°; C2-O6-C7-C8 -178°; C2 on C12 equatorial; C17 on C16 equatorial; S20 on C21 axial; C15 on C16 axial; C12 on C21 equatorial; hydrogen bond O11-H···O6 1.88 Å, 0.0
- 2: C1-C2-C3-N4 41°; C2-C3-N4-N5 177°; C3-N4-N5-H28 -86°; C1-C2-O6-C7 -90°; C2-O6-C7-C8 80°; C2 on C12 equatorial; C17 on C16 equatorial; S20 on C21 axial; C15 on C16 axial; C12 on C21 equatorial, 6.7
- 3: C1-C2-C3-N4 -64°; C2-C3-N4-N5 93°; C3-N4-N5-H28 -157°; C1-C2-O6-C7 -63°; C2-O6-C7-C8 -116°; C2 on C12 equatorial; C17 on C16 equatorial; S20 on C21 axial; C15 on C16 axial; C12 on C21 equatorial, 7.9
- 4: C1-C2-C3-N4 -172°; C2-C3-N4-N5 92°; C3-N4-N5-H28 -164°; C1-C2-O6-C7 -176°; C2-O6-C7-C8 100°; C2 on C12 equatorial; C17 on C16 equatorial; S20 on C21 axial; C15 on C16 axial; C12 on C21 equatorial, 7.9
- 5: C1-C2-C3-N4 173°; C2-C3-N4-N5 91°; C3-N4-N5-H28 140°; C1-C2-O6-C7 -47°; C2-O6-C7-C8 103°; C2 on C12 equatorial; C17 on C16 equatorial; S20 on C21 axial; C15 on C16 axial; C12 on C21 equatorial, 8.0

## C[C@@](CNN)(OCCC(=O)O)[C@@H]1CNC[C@@H]2CCCS[C@H]21

- 1: C1-C2-C3-N4 -165°; C2-C3-N4-N5 162°; C3-N4-N5-H28 84°; C1-C2-O6-C7 -167°; C2-O6-C7-C8 -168°; C2 on C12 equatorial; C17 on C16 equatorial; S20 on C21 equatorial; C15 on C16 equatorial; C12 on C21 equatorial, 0.0
- 2: C1-C2-C3-N4 -70°; C2-C3-N4-N5 87°; C3-N4-N5-H28 98°; C1-C2-O6-C7 59°; C2-O6-C7-C8 -171°; C2 on C12 equatorial; C17 on C16 equatorial; S20 on C21 equatorial; C15 on C16 equatorial; C12 on C21 equatorial, 17.0
- 3: C1-C2-C3-N4 58°; C2-C3-N4-N5 -89°; C3-N4-N5-H28 95°; C1-C2-O6-C7 -169°; C2-O6-C7-C8 -164°, 18.3
- 4: C1-C2-C3-N4 -72°; C2-C3-N4-N5 81°; C3-N4-N5-H28 -89°; C1-C2-O6-C7 -48°; C2-O6-C7-C8 -168°, 23.2
- 5: C1-C2-C3-N4 37°; C2-C3-N4-N5 172°; C3-N4-N5-H28 83°; C1-C2-O6-C7 -69°; C2-O6-C7-C8 178°; hydrogen bond O11-H···O6 2.14 Å, 27.6

## C[C@@](CNN)(OCCC(=O)O)[C@@H]1CNC[C@H]2CCCS[C@H]21

- 1: C1-C2-C3-N4 -180°; C2-C3-N4-N5 -174°; C3-N4-N5-H28 85°; C1-C2-O6-C7 -53°; C2-O6-C7-C8 170°; C2 on C12 equatorial; C17 on C16 axial; S20 on C21 equatorial; C15 on C16 equatorial; C12 on C21 axial, 0.0
- 2: C1-C2-C3-N4 177°; C2-C3-N4-N5 -174°; C3-N4-N5-H28 -84°; C1-C2-O6-C7 50°; C2-O6-C7-C8 172°; C2 on C12 equatorial; C17 on C16 axial; S20 on C21 equatorial; C15 on C16 equatorial; C12 on C21 axial; hydrogen bond O11-H···O6 1.79 Å, 6.9
- 3: C1-C2-C3-N4 47°; C2-C3-N4-N5 -179°; C3-N4-N5-H28 -84°; C1-C2-O6-C7 -63°; C2-O6-C7-C8 162°; C2 on C12 equatorial; C17 on C16 axial; S20 on C21 equatorial; C15 on C16 equatorial; C12 on C21 axial, 17.7
- 4: C1-C2-C3-N4 54°; C2-C3-N4-N5 178°; C3-N4-N5-H28 85°; C1-C2-O6-C7 52°; C2-O6-C7-C8 174°; C2 on C12 equatorial; C17 on C16 axial; S20 on C21 equatorial; C15 on C16 equatorial; C12 on C21 axial, 23.1
- 5: C1-C2-C3-N4 70°; C2-C3-N4-N5 -170°; C3-N4-N5-H28 -85°; C1-C2-O6-C7 -172°; C2-O6-C7-C8 160°; C2 on C12 axial; C17 on C16 equatorial; S20 on C21 axial; C15 on C16 axial; C12 on C21 equatorial, 28.7

## NC[C@@H](CF)c1ccc(Cl)cc1

- 1: H13-N1-C2-C3 -174°; N1-C2-C3-C4 174°; C2-C3-C4-F5 -60°; C2-C3-C6-C7 118°, 0.0
- 2: H13-N1-C2-C3 -83°; N1-C2-C3-C4 53°; C2-C3-C4-F5 51°; C2-C3-C6-C7 109°, 1.6
- 3: H13-N1-C2-C3 -161°; N1-C2-C3-C4 -47°; C2-C3-C4-F5 -52°; C2-C3-C6-C7 122°, 1.7
- 4: H13-N1-C2-C3 60°; N1-C2-C3-C4 174°; C2-C3-C4-F5 59°; C2-C3-C6-C7 -63°, 3.2
- 5: H13-N1-C2-C3 -178°; N1-C2-C3-C4 173°; C2-C3-C4-F5 -175°; C2-C3-C6-C7 119°, 4.0

## FCC[C@@H](Br)C(F)(F)F

- 1: F1-C2-C3-C4 60°; C2-C3-C4-Br5 67°; C3-C4-C6-F7 62°, 0.0
- 2: F1-C2-C3-C4 176°; C2-C3-C4-Br5 67°; C3-C4-C6-F7 -58°, 7.1
- 3: F1-C2-C3-C4 -56°; C2-C3-C4-Br5 170°; C3-C4-C6-F7 -173°, 7.8
- 4: F1-C2-C3-C4 171°; C2-C3-C4-Br5 -65°; C3-C4-C6-F7 172°, 9.8
- 5: F1-C2-C3-C4 -167°; C2-C3-C4-Br5 174°; C3-C4-C6-F7 -175°, 12.2